## Computed bond lengths and angles (isolated molecules, atoms numbered as in the SMILES, hydrogens last)

### O=[N+]([O-])c1cnoc1

| bond | length (Å) |
| --- | --- |
| O1=N2 | 1.223 |
| N2-O3 | 1.223 |
| N2-C4 | 1.431 |
| C4:C5 | 1.415 |
| C5:N6 | 1.304 |
| N6:O7 | 1.403 |
| O7:C8 | 1.329 |
| C8:C4 | 1.355 |
| C5-H9 | 1.076 |
| C8-H10 | 1.075 |

| angle | value (degrees) |
| --- | --- |
| O1-N2-O3 | 125.9 |
| O1-N2-C4 | 117.3 |
| O3-N2-C4 | 116.8 |
| N2-C4-C5 | 127.8 |
| N2-C4-C8 | 127.0 |
| C5-C4-C8 | 105.2 |
| C4-C5-N6 | 110.6 |
| C5-N6-O7 | 105.8 |
| N6-O7-C8 | 109.4 |
| O7-C8-C4 | 109.0 |

### SC/C=C/Cl

| bond | length (Å) |
| --- | --- |
| S1-C2 | 1.820 |
| C2-C3 | 1.490 |
| C3=C4 | 1.329 |
| C4-Cl5 | 1.724 |
| S1-H6 | 1.337 |
| C2-H7 | 1.090 |
| C2-H8 | 1.088 |
| C3-H9 | 1.082 |
| C4-H10 | 1.080 |

| angle | value (degrees) |
| --- | --- |
| S1-C2-C3 | 112.3 |
| C2-C3-C4 | 121.8 |
| C3-C4-Cl5 | 122.8 |

### NS(=O)(=O)c1c(CO)coc1Br

| bond | length (Å) |
| --- | --- |
| N1-S2 | 1.625 |
| S2=O3 | 1.421 |
| S2=O4 | 1.424 |
| S2-C5 | 1.750 |
| C5:C6 | 1.445 |
| C6-C7 | 1.492 |
| C7-O8 | 1.431 |
| C6:C9 | 1.352 |
| C9:O10 | 1.365 |
| O10:C11 | 1.351 |
| C11-Br12 | 1.843 |
| C11:C5 | 1.360 |
| N1-H13 | 1.010 |
| N1-H14 | 1.016 |
| C7-H15 | 1.086 |
| C7-H16 | 1.091 |
| O8-H17 | 0.960 |
| C9-H18 | 1.075 |

| angle | value (degrees) |
| --- | --- |
| N1-S2-O3 | 107.2 |
| N1-S2-O4 | 106.3 |
| N1-S2-C5 | 106.1 |
| O3-S2-O4 | 122.5 |
| O3-S2-C5 | 108.2 |
| O4-S2-C5 | 105.4 |
| S2-C5-C6 | 124.9 |
| S2-C5-C11 | 129.1 |
| C6-C5-C11 | 106.0 |
| C5-C6-C7 | 127.1 |
| C5-C6-C9 | 105.4 |
| C7-C6-C9 | 127.5 |
| C6-C7-O8 | 111.7 |
| C6-C9-O10 | 111.1 |

### C[C@H]1CC[C@H](Br)C1=O

| bond | length (Å) |
| --- | --- |
| C1-C2 | 1.527 |
| C2-C3 | 1.535 |
| C3-C4 | 1.537 |
| C4-C5 | 1.516 |
| C5-Br6 | 1.956 |
| C5-C7 | 1.525 |
| C7=O8 | 1.204 |
| C7-C2 | 1.527 |
| C1-H9 | 1.091 |
| C1-H10 | 1.088 |
| C1-H11 | 1.089 |
| C2-H12 | 1.090 |
| C3-H13 | 1.089 |
| C3-H14 | 1.089 |
| C4-H15 | 1.094 |
| C4-H16 | 1.087 |
| C5-H17 | 1.083 |

| angle | value (degrees) |
| --- | --- |
| C1-C2-C3 | 113.4 |
| C1-C2-C7 | 109.0 |
| C3-C2-C7 | 104.6 |
| C2-C3-C4 | 104.8 |
| C3-C4-C5 | 104.0 |
| C4-C5-Br6 | 110.8 |
| C4-C5-C7 | 103.7 |
| Br6-C5-C7 | 105.9 |
| C5-C7-O8 | 125.2 |
| C5-C7-C2 | 108.8 |
| O8-C7-C2 | 126.0 |

### C=Cc1cnc(OCc2nnn[nH]2)c(/C=N/O)c1

| bond | length (Å) |
| --- | --- |
| C1=C2 | 1.336 |
| C2-C3 | 1.465 |
| C3:C4 | 1.387 |
| C4:N5 | 1.344 |
| N5:C6 | 1.319 |
| C6-O7 | 1.350 |
| O7-C8 | 1.429 |
| C8-C9 | 1.487 |
| C9:N10 | 1.315 |
| N10:N11 | 1.359 |
| N11:N12 | 1.292 |
| N12:N13 | 1.339 |
| C6:C14 | 1.410 |
| C14-C15 | 1.464 |
| C15=N16 | 1.278 |
| N16-O17 | 1.392 |
| C14:C18 | 1.383 |
| C18:C3 | 1.400 |
| N13:C9 | 1.339 |
| C1-H19 | 1.081 |
| C1-H20 | 1.079 |
| C2-H21 | 1.084 |
| C4-H22 | 1.083 |
| C8-H23 | 1.089 |
| C8-H24 | 1.085 |
| N13-H25 | 1.008 |
| C15-H26 | 1.084 |
| O17-H27 | 0.960 |
| C18-H28 | 1.081 |

| angle | value (degrees) |
| --- | --- |
| C1-C2-C3 | 126.1 |
| C2-C3-C4 | 119.5 |
| C2-C3-C18 | 123.8 |
| C4-C3-C18 | 116.7 |
| C3-C4-N5 | 124.2 |
| C4-N5-C6 | 117.7 |
| N5-C6-O7 | 119.8 |
| N5-C6-C14 | 123.8 |
| O7-C6-C14 | 116.4 |
| C6-O7-C8 | 117.7 |
| O7-C8-C9 | 113.2 |
| C8-C9-N10 | 125.6 |
| C8-C9-N13 | 126.2 |
| N10-C9-N13 | 108.2 |